Calculated conformers (gas phase, atoms numbered as in the SMILES, hydrogens last, machine-learned potential, ±0.004 eV)

OB(O)c1cccc(/C=N/[C@@H]2CCN[C@@H]3CCCC[C@H]23)c1:

conformer: shape, energy above the lowest (eV)
- 1: H22-O1-B2-O3 -178°; O1-B2-O3-H23 1°; O1-B2-C4-C5 -174°; C7-C8-C9-N10 0°; C9-N10-C11-C12 2°; N10 on C11 equatorial; C16 on C15 equatorial; C19 on C20 axial; N14 on C15 axial; C11 on C20 equatorial, 0.000
- 2: H22-O1-B2-O3 175°; O1-B2-O3-H23 176°; O1-B2-C4-C5 -25°; C7-C8-C9-N10 -179°; C9-N10-C11-C12 -120°; N10 on C11 equatorial; C16 on C15 equatorial; C19 on C20 axial; N14 on C15 axial; C11 on C20 equatorial, 0.044
- 3: H22-O1-B2-O3 175°; O1-B2-O3-H23 174°; O1-B2-C4-C5 -30°; C7-C8-C9-N10 -1°; C9-N10-C11-C12 -121°; N10 on C11 equatorial; C16 on C15 equatorial; C19 on C20 axial; N14 on C15 axial; C11 on C20 equatorial, 0.053
- 4: H22-O1-B2-O3 -175°; O1-B2-O3-H23 -175°; O1-B2-C4-C5 30°; C7-C8-C9-N10 2°; C9-N10-C11-C12 -118°; N10 on C11 equatorial; C16 on C15 equatorial; C19 on C20 axial; N14 on C15 axial; C11 on C20 equatorial, 0.053
- 5: H22-O1-B2-O3 174°; O1-B2-O3-H23 175°; O1-B2-C4-C5 149°; C7-C8-C9-N10 -5°; C9-N10-C11-C12 -127°; N10 on C11 equatorial; C16 on C15 equatorial; C19 on C20 axial; N14 on C15 axial; C11 on C20 equatorial, 0.056

OB(O)c1cccc(/C=N/[C@@H]2CCN[C@H]3CCCC[C@@H]32)c1:

- 1: H22-O1-B2-O3 -179°; O1-B2-O3-H23 0°; O1-B2-C4-C5 -177°; C7-C8-C9-N10 0°; C9-N10-C11-C12 -112°, 0.000
- 2: H22-O1-B2-O3 0°; O1-B2-O3-H23 179°; O1-B2-C4-C5 -3°; C7-C8-C9-N10 -179°; C9-N10-C11-C12 -119°, 0.056
- 3: H22-O1-B2-O3 0°; O1-B2-O3-H23 179°; O1-B2-C4-C5 -2°; C7-C8-C9-N10 -179°; C9-N10-C11-C12 -116°, 0.067
- 4: H22-O1-B2-O3 -178°; O1-B2-O3-H23 0°; O1-B2-C4-C5 -175°; C7-C8-C9-N10 -1°; C9-N10-C11-C12 -115°, 0.090
- 5: H22-O1-B2-O3 175°; O1-B2-O3-H23 174°; O1-B2-C4-C5 -30°; C7-C8-C9-N10 -2°; C9-N10-C11-C12 -121°, 0.192